Conformers, computed (isolated molecules, atoms numbered as in the SMILES, hydrogens last, from a machine-learned potential, ±0.4 kJ/mol)

C=C(C)/C=[O+]\[O-]:

conformer: shape, ΔE (kJ/mol)
- 1: C1-C2-C4-O5 1°, 0.0
- 2: C1-C2-C4-O5 180°, 6.3

N#C[C@H]1CC[C@H]2CCNC[C@H]2N1:

- 1: C2 on C3 equatorial; C7 on C6 axial; C10 on C11 equatorial; C5 on C6 equatorial; N12 on C11 axial, 0.0
- 2: differs in other angles, 27.9
- 3: differs in other angles, 31.3

N#C[C@H]1CC[C@H]2CCNC[C@@H]2N1:

- 1: C2 on C3 axial; C7 on C6 equatorial; C10 on C11 equatorial; C5 on C6 equatorial; N12 on C11 equatorial, 0.0
- 2: differs in other angles, 18.6
- 3: differs in other angles, 24.1
- 4: differs in other angles, 26.4
- 5: differs in other angles, 26.9